Calculated positions (Å), relaxed molecules. Atoms in the order of the SMILES, hydrogens last

**C=CCCC(=O)[C@@H](O)C(C)(C)C**

Bonds of each atom but hydrogen, with their lengths:
C1: C2 1.332, H13 1.081, H14 1.080
C2: C1 1.332, C3 1.499, H15 1.086
C3: C2 1.499, C4 1.527, H16 1.089, H17 1.091
C4: C3 1.527, C5 1.510, H18 1.089, H19 1.096
C5: C4 1.510, O6 1.215, C7 1.524
O6: C5 1.215
C7: C5 1.524, O8 1.410, C9 1.552, H20 1.094
O8: C7 1.410, H21 0.965
C9: C7 1.552, C10 1.526, C11 1.528, C12 1.528
C10: C9 1.526, H22 1.091, H23 1.090, H24 1.089
C11: C9 1.528, H25 1.090, H26 1.092, H27 1.089
C12: C9 1.528, H28 1.092, H29 1.088, H30 1.090

Angles: C1–C2–C3 124°, C2–C3–C4 112°, C3–C4–C5 113°, C4–C5–O6 122°, C4–C5–C7 119°, O6–C5–C7 119°, C5–C7–O8 108°, C5–C7–C9 113°, O8–C7–C9 111°, C7–C9–C10 110°, C7–C9–C11 111°, C7–C9–C12 107°, C10–C9–C11 109°, C10–C9–C12 110°, C11–C9–C12 109°

{"atoms": ["C", "C", "C", "C", "C", "O", "C", "O", "C", "C", "C", "C", "H", "H", "H", "H", "H", "H", "H", "H", "H", "H", "H", "H", "H", "H", "H", "H", "H", "H"],
 "positions": [[0.742, 3.009, 1.271], [1.024, 2.744, -0.004], [2.186, 1.912, -0.455], [1.734, 0.552, -0.983], [1.299, -0.391, 0.113], [1.753, -0.313, 1.237], [0.351, -1.537, -0.219], [0.668, -2.63, 0.613], [-1.146, -1.152, -0.077], [-1.462, -0.769, 1.366], [-1.515, 0.005, -1.004], [-1.963, -2.381, -0.473], [1.37, 2.633, 2.067], [-0.119, 3.6, 1.545], [0.369, 3.122, -0.783], [2.875, 1.757, 0.374], [2.727, 2.432, -1.247], [0.951, 0.649, -1.733], [2.566, 0.038, -1.478], [0.525, -1.84, -1.256], [1.107, -2.249, 1.383], [-2.524, -0.538, 1.457], [-0.896, 0.106, 1.684], [-1.236, -1.591, 2.044], [-2.597, 0.138, -0.999], [-1.213, -0.195, -2.034], [-1.066, 0.944, -0.682], [-1.796, -2.636, -1.522], [-1.691, -3.24, 0.136], [-3.026, -2.178, -0.34]]}

**C=C/C=N/OC(=O)CC(C)C**

Bonds of each atom but hydrogen, with their lengths:
C1: C2 1.336, H12 1.080, H13 1.082
C2: C1 1.336, C3 1.450, H14 1.081
C3: C2 1.450, N4 1.280, H15 1.087
N4: C3 1.280, O5 1.411
O5: N4 1.411, C6 1.372
C6: O5 1.372, O7 1.194, C8 1.506
O7: C6 1.194
C8: C6 1.506, C9 1.524, H16 1.091, H17 1.093
C9: C8 1.524, C10 1.523, C11 1.523, H18 1.092
C10: C9 1.523, H19 1.088, H20 1.092, H21 1.090
C11: C9 1.523, H22 1.088, H23 1.093, H24 1.090

Angles: C1–C2–C3 122°, C2–C3–N4 119°, C3–N4–O5 108°, N4–O5–C6 113°, O5–C6–O7 125°, O5–C6–C8 109°, O7–C6–C8 127°, C6–C8–C9 113°, C8–C9–C10 110°, C8–C9–C11 111°, C10–C9–C11 111°

{"atoms": ["C", "C", "C", "N", "O", "C", "O", "C", "C", "C", "C", "H", "H", "H", "H", "H", "H", "H", "H", "H", "H", "H", "H", "H"],
 "positions": [[-3.412, 2.409, 3.755], [-2.172, 2.085, 3.377], [-1.918, 1.245, 2.223], [-0.706, 0.969, 1.917], [-0.711, 0.144, 0.772], [0.551, -0.218, 0.372], [1.56, 0.139, 0.901], [0.437, -1.148, -0.807], [1.701, -1.187, -1.657], [1.6, -2.305, -2.687], [1.94, 0.155, -2.337], [-3.592, 3.035, 4.616], [-4.274, 2.053, 3.207], [-1.305, 2.437, 3.919], [-2.751, 0.86, 1.64], [-0.427, -0.858, -1.407], [0.217, -2.139, -0.401], [2.541, -1.392, -0.99], [2.504, -2.356, -3.291], [0.757, -2.133, -3.36], [1.456, -3.275, -2.21], [2.045, 0.956, -1.608], [1.108, 0.396, -3.003], [2.849, 0.126, -2.938]]}

**CS(=O)(=O)/C(COc1ccccc1)=N\O**

Bonds of each atom but hydrogen, with their lengths:
C1: S2 1.761, H16 1.086, H17 1.086, H18 1.089
S2: C1 1.761, O3 1.432, O4 1.427, C5 1.802
O3: S2 1.432
O4: S2 1.427
C5: S2 1.802, C6 1.495, N14 1.277
C6: C5 1.495, O7 1.417, H19 1.091, H20 1.090
O7: C6 1.417, C8 1.367
C8: O7 1.367, C9 1.394, C13 1.389
C9: C8 1.394, C10 1.385, H21 1.080
C10: C9 1.385, C11 1.394, H22 1.081
C11: C10 1.394, C12 1.387, H23 1.079
C12: C11 1.387, C13 1.396, H24 1.079
C13: C8 1.389, C12 1.396, H25 1.079
N14: C5 1.277, O15 1.382
O15: N14 1.382, H26 0.959

Angles: C1–S2–O3 109°, C1–S2–O4 110°, C1–S2–C5 103°, O3–S2–O4 120°, O3–S2–C5 105°, O4–S2–C5 109°, S2–C5–C6 117°, S2–C5–N14 125°, C6–C5–N14 118°, C5–C6–O7 106°, C6–O7–C8 117°, O7–C8–C9 115°, O7–C8–C13 124°, C9–C8–C13 120°, C8–C9–C10 120°, C9–C10–C11 120°, C10–C11–C12 119°, C11–C12–C13 121°, C8–C13–C12 119°, C5–N14–O15 114°

{"atoms": ["C", "S", "O", "O", "C", "C", "O", "C", "C", "C", "C", "C", "C", "N", "O", "H", "H", "H", "H", "H", "H", "H", "H", "H", "H", "H"],
 "positions": [[-1.446, -1.808, 2.587], [0.198, -2.118, 2.037], [0.144, -2.602, 0.69], [0.906, -2.85, 3.037], [0.894, -0.46, 1.92], [1.175, 0.062, 0.548], [-0.08, 0.452, 0.019], [-0.109, 0.811, -1.3], [-1.372, 1.1, -1.815], [-1.503, 1.485, -3.139], [-0.382, 1.583, -3.961], [0.87, 1.295, -3.439], [1.018, 0.908, -2.106], [1.129, 0.316, 2.906], [0.768, -0.211, 4.131], [-1.945, -1.201, 1.837], [-1.399, -1.312, 3.552], [-1.917, -2.786, 2.674], [1.852, 0.914, 0.624], [1.618, -0.723, -0.065], [-2.23, 1.018, -1.164], [-2.485, 1.706, -3.532], [-0.487, 1.88, -4.993], [1.747, 1.367, -4.064], [2.004, 0.692, -1.725], [1.032, 0.48, 4.742]]}

**CS(=O)(=O)NC(=S)NS(C)(=O)=O**

Bonds of each atom but hydrogen, with their lengths:
C1: S2 1.760, H13 1.088, H14 1.087, H15 1.085
S2: C1 1.760, O3 1.419, O4 1.428, N5 1.661
O3: S2 1.419
O4: S2 1.428
N5: S2 1.661, C6 1.391, H16 1.011
C6: N5 1.391, S7 1.638, N8 1.365
S7: C6 1.638
N8: C6 1.365, S9 1.677, H17 1.016
S9: N8 1.677, C10 1.754, O11 1.424, O12 1.420
C10: S9 1.754, H18 1.086, H19 1.085, H20 1.088
O11: S9 1.424
O12: S9 1.420

Angles: C1–S2–O3 110°, C1–S2–O4 108°, C1–S2–N5 104°, O3–S2–O4 122°, O3–S2–N5 105°, O4–S2–N5 107°, S2–N5–C6 127°, N5–C6–S7 120°, N5–C6–N8 114°, S7–C6–N8 126°, C6–N8–S9 127°, N8–S9–C10 104°, N8–S9–O11 102°, N8–S9–O12 109°, C10–S9–O11 109°, C10–S9–O12 109°, O11–S9–O12 121°

{"atoms": ["C", "S", "O", "O", "N", "C", "S", "N", "S", "C", "O", "O", "H", "H", "H", "H", "H", "H", "H", "H"],
 "positions": [[-1.196, 2.583, -0.175], [0.297, 2.36, 0.729], [1.021, 3.58, 0.757], [-0.017, 1.646, 1.925], [1.207, 1.35, -0.225], [0.912, 0.041, -0.593], [1.531, -0.58, -1.976], [0.124, -0.616, 0.308], [-0.757, -2.017, 0.04], [0.463, -3.276, -0.023], [-1.505, -2.14, 1.245], [-1.4, -1.922, -1.222], [-1.836, 3.212, 0.44], [-1.66, 1.613, -0.334], [-0.965, 3.072, -1.116], [1.816, 1.83, -0.874], [-0.07, -0.177, 1.204], [0.963, -3.319, 0.94], [1.149, -3.043, -0.831], [-0.076, -4.2, -0.221]]}

**CS/C=N/CCCl**

Bonds of each atom but hydrogen, with their lengths:
C1: S2 1.797, H8 1.086, H9 1.086, H10 1.086
S2: C1 1.797, C3 1.739
C3: S2 1.739, N4 1.268, H11 1.093
N4: C3 1.268, C5 1.450
C5: N4 1.450, C6 1.513, H12 1.095, H13 1.091
C6: C5 1.513, Cl7 1.785, H14 1.086, H15 1.085
Cl7: C6 1.785

Angles: C1–S2–C3 100°, S2–C3–N4 124°, C3–N4–C5 116°, N4–C5–C6 110°, C5–C6–Cl7 111°

{"atoms": ["C", "S", "C", "N", "C", "C", "Cl", "H", "H", "H", "H", "H", "H", "H", "H"],
 "positions": [[-0.778, 0.403, -2.648], [0.308, -1.003, -2.381], [0.315, -1.053, -0.643], [-0.338, -0.25, 0.09], [-0.181, -0.418, 1.522], [0.563, 0.76, 2.113], [2.27, 0.765, 1.592], [-1.752, 0.209, -2.209], [-0.349, 1.294, -2.2], [-0.864, 0.523, -3.724], [0.946, -1.854, -0.25], [0.338, -1.346, 1.783], [-1.174, -0.44, 1.974], [0.566, 0.714, 3.198], [0.128, 1.697, 1.782]]}

**C=C[C@@H](CF)OC/C=C/c1ccco1**

Bonds of each atom but hydrogen, with their lengths:
C1: C2 1.332, H15 1.082, H16 1.081
C2: C1 1.332, C3 1.500, H17 1.084
C3: C2 1.500, C4 1.509, O6 1.420, H18 1.095
C4: C3 1.509, F5 1.385, H19 1.090, H20 1.091
F5: C4 1.385
O6: C3 1.420, C7 1.414
C7: O6 1.414, C8 1.500, H21 1.091, H22 1.095
C8: C7 1.500, C9 1.336, H23 1.084
C9: C8 1.336, C10 1.442, H24 1.083
C10: C9 1.442, C11 1.364, O14 1.365
C11: C10 1.364, C12 1.430, H25 1.075
C12: C11 1.430, C13 1.355, H26 1.076
C13: C12 1.355, O14 1.359, H27 1.075
O14: C10 1.365, C13 1.359

Angles: C1–C2–C3 124°, C2–C3–C4 110°, C2–C3–O6 111°, C4–C3–O6 107°, C3–C4–F5 110°, C3–O6–C7 113°, O6–C7–C8 113°, C7–C8–C9 124°, C8–C9–C10 124°, C9–C10–C11 132°, C9–C10–O14 119°, C11–C10–O14 110°, C10–C11–C12 107°, C11–C12–C13 106°, C12–C13–O14 111°, C10–O14–C13 107°

{"atoms": ["C", "C", "C", "C", "F", "O", "C", "C", "C", "C", "C", "C", "C", "O", "H", "H", "H", "H", "H", "H", "H", "H", "H", "H", "H", "H", "H"],
 "positions": [[0.41, -3.682, 1.219], [-0.16, -3.34, 0.065], [0.022, -2.002, -0.588], [0.678, -2.164, -1.937], [1.003, -0.926, -2.466], [-1.231, -1.375, -0.817], [-1.782, -0.794, 0.349], [-1.212, 0.556, 0.67], [-0.389, 1.23, -0.139], [0.152, 2.535, 0.151], [1.006, 3.338, -0.547], [1.184, 4.521, 0.237], [0.427, 4.349, 1.347], [-0.209, 3.148, 1.316], [1.045, -2.988, 1.754], [0.26, -4.658, 1.658], [-0.808, -4.037, -0.455], [0.657, -1.365, 0.037], [1.597, -2.742, -1.843], [-0.005, -2.656, -2.631], [-2.854, -0.708, 0.165], [-1.657, -1.465, 1.205], [-1.518, 0.99, 1.615], [-0.087, 0.798, -1.085], [1.447, 3.104, -1.499], [1.788, 5.38, 0.004], [0.238, 4.957, 2.213]]}

**C#CCC(=O)OC(=O)CCF**

Bonds of each atom but hydrogen, with their lengths:
C1: C2 1.203, H12 1.061
C2: C1 1.203, C3 1.458
C3: C2 1.458, C4 1.517, H13 1.087, H14 1.091
C4: C3 1.517, O5 1.189, O6 1.389
O5: C4 1.189
O6: C4 1.389, C7 1.366
C7: O6 1.366, O8 1.197, C9 1.504
O8: C7 1.197
C9: C7 1.504, C10 1.507, H15 1.092, H16 1.089
C10: C9 1.507, F11 1.387, H17 1.088, H18 1.088
F11: C10 1.387

Angles: C1–C2–C3 178°, C2–C3–C4 114°, C3–C4–O5 124°, C3–C4–O6 117°, O5–C4–O6 119°, C4–O6–C7 119°, O6–C7–O8 123°, O6–C7–C9 110°, O8–C7–C9 126°, C7–C9–C10 112°, C9–C10–F11 109°

{"atoms": ["C", "C", "C", "C", "O", "O", "C", "O", "C", "C", "F", "H", "H", "H", "H", "H", "H", "H"],
 "positions": [[-1.861, -0.423, 1.641], [-1.889, 0.496, 0.865], [-1.868, 1.594, -0.094], [-0.505, 2.238, -0.262], [-0.336, 3.397, -0.466], [0.6, 1.418, -0.07], [0.622, 0.181, -0.649], [-0.101, -0.137, -1.548], [1.727, -0.654, -0.062], [1.529, -2.125, -0.323], [0.494, -2.594, 0.472], [-1.841, -1.246, 2.311], [-2.545, 2.392, 0.199], [-2.174, 1.231, -1.076], [2.661, -0.319, -0.519], [1.801, -0.457, 1.006], [1.259, -2.308, -1.361], [2.424, -2.686, -0.063]]}

**C[Si](C)(C)BCc1cccs1**

Bonds of each atom but hydrogen, with their lengths:
C1: Si2 1.879, H12 1.092, H13 1.091, H14 1.091
Si2: C1 1.879, C3 1.878, C4 1.877, B5 2.013
C3: Si2 1.878, H15 1.092, H16 1.090, H17 1.093
C4: Si2 1.877, H18 1.092, H19 1.091, H20 1.092
B5: Si2 2.013, C6 1.570, H21 1.197
C6: B5 1.570, C7 1.505, H22 1.087, H23 1.086
C7: C6 1.505, C8 1.379, S11 1.725
C8: C7 1.379, C9 1.420, H24 1.079
C9: C8 1.420, C10 1.366, H25 1.079
C10: C9 1.366, S11 1.711, H26 1.076
S11: C7 1.725, C10 1.711

Angles: C1–Si2–C3 108°, C1–Si2–C4 108°, C1–Si2–B5 108°, C3–Si2–C4 109°, C3–Si2–B5 113°, C4–Si2–B5 110°, Si2–B5–C6 125°, B5–C6–C7 87°, C6–C7–C8 127°, C6–C7–S11 122°, C8–C7–S11 110°, C7–C8–C9 113°, C8–C9–C10 112°, C9–C10–S11 112°, C7–S11–C10 93°

{"atoms": ["C", "Si", "C", "C", "B", "C", "C", "C", "C", "C", "S", "H", "H", "H", "H", "H", "H", "H", "H", "H", "H", "H", "H", "H", "H", "H"],
 "positions": [[-2.989, -0.014, 1.121], [-1.405, -0.194, 0.126], [-1.574, -1.727, -0.946], [-1.224, 1.315, -0.976], [0.143, -0.296, 1.409], [1.303, -1.352, 1.338], [1.971, -0.421, 0.363], [2.435, 0.855, 0.605], [2.887, 1.517, -0.567], [2.75, 0.746, -1.686], [2.074, -0.783, -1.32], [-3.849, 0.093, 0.456], [-2.952, 0.866, 1.764], [-3.165, -0.883, 1.756], [-1.668, -2.626, -0.333], [-0.717, -1.86, -1.607], [-2.468, -1.66, -1.571], [-2.062, 1.395, -1.671], [-0.302, 1.271, -1.558], [-1.195, 2.228, -0.377], [0.242, 0.538, 2.262], [1.906, -1.496, 2.231], [1.08, -2.304, 0.865], [2.466, 1.284, 1.595], [3.294, 2.516, -0.58], [3.019, 0.992, -2.698]]}